**Isomers of C9H18F2Si (computed, gas phase, 298.15 K, ±0.9 kJ/mol)**

isomer: enthalpy above the lowest of these (kJ/mol)
C[Si](C)(C)[C@H]1CC[C@H](C(F)F)C1: 0
C[Si](C)(C)[C@H]1CC[C@@H](C(F)F)C1: 1